## Calculated geometry (isolated molecules, Å, at the energy minimum)

21
C7H12ClN
H 3.4051 -1.1121 2.1500
N 2.9177 -0.6915 1.3713
C 1.2428 0.0447 -0.8649
C -3.2745 1.9785 -1.4659
H -1.1304 -0.8430 1.4923
H 1.3708 -2.1340 1.0252
H -2.8538 2.9821 -1.4508
C -0.7787 -0.6781 0.4721
H -4.2497 2.0133 -0.9837
H 0.5786 0.6531 -1.4711
H -0.8026 -1.6460 -0.0329
Cl 1.4671 -1.4994 -1.7567
H 3.3753 -1.0318 0.5350
H -3.4196 1.6867 -2.5044
C 1.5160 -1.1059 1.3738
H 2.2215 0.5092 -0.8088
C -1.6809 0.2493 -0.2082
H 1.1477 -1.0568 2.3988
H 0.6755 0.8169 0.9888
C 0.6660 -0.1717 0.5205
C -2.3940 1.0367 -0.7804

Structure: CC#CC[C@@H](CN)CCl

23
C6H12N2O3
H -0.4820 1.7186 -1.8229
O 3.7899 -2.0918 -0.2974
H 1.5286 -1.7816 -1.3499
H -0.6871 1.6083 1.8667
H 1.8939 -1.5404 1.9585
H -2.2536 1.6538 -1.9877
N -1.5945 1.5096 -0.0117
C -1.4365 2.0134 -1.3627
H 1.1190 -3.0793 -0.2357
C -0.5377 1.9936 0.8610
O 0.2699 -1.1042 1.5934
C -1.7502 0.0836 0.0350
C 0.3190 -1.2270 0.3708
C 1.4139 -2.0290 -0.2979
N -0.6053 -0.6967 -0.4509
C 2.7925 -1.9345 0.3511
H -2.6101 -0.1928 -0.5723
H -1.4730 3.1008 -1.3466
H 0.4633 1.6927 0.5228
H -0.4840 -0.8280 -1.4388
H -1.9152 -0.2256 1.0632
O 2.8132 -1.7243 1.6634
H -0.5739 3.0811 0.8885

Structure: CN(C)CNC(=O)CC(=O)O

31
C9H18O2SSi
H -3.1621 0.0583 2.6035
C 2.7652 -0.5887 -2.8466
Si -0.7449 0.0260 2.1031
H 0.9401 0.6836 3.8021
C -2.4736 -0.6600 2.1558
H 1.4189 -0.8999 1.3093
H 0.3096 2.0090 1.0507
O -0.9424 -2.2111 -0.4748
H -1.3388 2.3642 1.5717
C 0.3886 -1.2513 1.2720
H -0.0865 -0.6197 4.4043
C -0.0824 0.3045 3.8250
H 0.2976 -2.1823 1.8314
H 3.0034 -0.4929 -1.7978
C 0.3167 -0.8525 -2.3719
H -0.6949 1.0332 4.3581
O 0.7309 -0.7931 -1.0091
C 1.5132 -0.7727 -3.2590
C -0.0284 -1.5053 -0.1319
H -0.4875 2.7631 -2.7105
H 0.6439 1.9303 -1.6313
H 1.2863 -0.8597 -4.3141
H -0.2343 -1.7772 -2.5387
S -0.8903 0.4476 -2.7458
C 0.1668 1.9007 -2.6080
H -1.0634 1.4306 0.0988
H -2.8250 -0.8910 1.1500
H 0.9189 1.9189 -3.3916
H 3.5740 -0.5385 -3.5603
H -2.5176 -1.5791 2.7413
C -0.7022 1.6052 1.1142

Structure: C=C[C@@H](OC(=O)C[Si](C)(C)C)SC

25
C8H14N2O
N 0.6317 0.2735 -1.5323
C -2.3701 0.7397 1.3751
N 0.0211 0.0523 -0.2607
H 2.3889 1.1099 -0.7550
H -1.1536 -1.5389 1.5298
C -3.5190 0.4796 1.1210
H 1.6778 -0.5818 0.9262
H 0.5836 -0.5185 -3.4467
O -0.3716 0.0959 2.5238
C 2.0843 0.3732 -1.4957
H 0.8205 1.7399 0.7569
H 2.5827 -0.5797 -1.2738
H -0.6416 2.0109 -0.2241
C -0.1851 -1.1269 1.8264
H 0.2946 -1.8018 2.5313
C 0.6836 -0.9196 0.6018
C -0.9753 1.0799 1.6980
H 2.4239 0.7142 -2.4717
H -4.5296 0.2469 0.8939
H 0.7925 -1.8642 0.0677
H 0.5617 -1.7586 -2.1847
C -0.1415 1.3098 0.4397
C 0.1990 -0.7569 -2.4561
H -0.8865 -0.7713 -2.4839
H -0.9719 1.9926 2.2930

Structure: C#C[C@@H]1CN(N(C)C)CCO1

21
C6H11N3O
H -0.3623 1.3417 -1.3737
C 0.6817 -0.0005 -0.0764
H -1.6932 -0.1985 -1.2365
H 0.4675 -2.6715 0.6453
O 2.1830 1.0124 1.2200
N 0.1498 -1.0931 -0.7369
H 2.8798 0.7032 1.8012
C -0.4779 2.1469 0.6389
H 1.1525 1.9424 -0.7144
H -1.8102 -1.4481 -0.0002
C 0.2485 1.3836 -0.4763
C -1.2938 -1.1558 -0.9193
H 1.8007 -2.3378 -0.4621
H 0.1388 2.1563 1.5346
C 0.7190 -2.3807 -0.3795
H -1.5087 -1.8894 -1.6934
H 0.3266 -3.1254 -1.0683
C -1.7773 1.5633 0.9711
N 1.6197 -0.2168 0.7808
N -2.8034 1.0885 1.2124
H -0.6408 3.1794 0.3325

Structure: CN(C)/C(CCC#N)=N/O

21
C6H11N3O
H 0.5486 -2.5779 1.9227
N 1.8096 0.9757 0.3604
H -0.7382 -0.1365 -2.2086
C 0.6621 -1.8827 1.0915
H 1.6851 -1.9599 0.7255
H 0.7571 0.8148 -2.1108
H -0.7888 1.6372 -2.3174
C 0.4008 -0.4437 1.5605
C -0.2905 0.7920 -1.8427
C -0.2417 -2.3026 0.0207
H -2.1817 -0.3196 -0.0888
C -1.8178 0.7043 0.0396
O 1.9832 1.9167 -0.6763
H 2.8922 2.1879 -0.5344
H -2.4425 1.3622 -0.5633
N -0.9696 -2.6134 -0.8225
H -1.9337 1.0077 1.0766
H 1.1153 -0.2144 2.3466
N -0.4464 0.8788 -0.3971
H -0.5996 -0.3719 1.9800
C 0.5968 0.5454 0.4379

Structure: CN(C)/C(CCC#N)=N\O